## Computed effects of one substituent (isolated molecules, 298.15 K, machine-learned potential, ±0.5 kcal/mol)

### Bond dissociation enthalpy

| substituent | molecule | product | bond dissociation enthalpy (kcal/mol) |
| --- | --- | --- | --- |
| nitro | CN(C[N+](=O)[O-])C(=O)CC(=O)O | CN(C[N+](=O)[O-])C(=O)[CH]C(=O)O + [H] | 93.4 |
| H | CN(C)C(=O)CC(=O)O | CN(C)C(=O)[CH]C(=O)O + [H] | 93.1 |
| acetyl | CC(=O)CN(C)C(=O)CC(=O)O | CC(=O)CN(C)C(=O)[CH]C(=O)O + [H] | 93.4 |
| acetoxy | CC(=O)OCN(C)C(=O)CC(=O)O | CC(=O)OCN(C)C(=O)[CH]C(=O)O + [H] | 93.5 |
| mercapto | CN(CS)C(=O)CC(=O)O | CN(CS)C(=O)[CH]C(=O)O + [H] | 93.2 |
| dimethylamino | CN(C)CN(C)C(=O)CC(=O)O | CN(C)CN(C)C(=O)[CH]C(=O)O + [H] | 92.9 |
| chloro | CN(CCl)C(=O)CC(=O)O | CN(CCl)C(=O)[CH]C(=O)O + [H] | 93.4 |
| methylsulfonyl | CN(CS(C)(=O)=O)C(=O)CC(=O)O | CN(CS(C)(=O)=O)C(=O)[CH]C(=O)O + [H] | 93.0 |
| methyl | CCN(C)C(=O)CC(=O)O | CCN(C)C(=O)[CH]C(=O)O + [H] | 92.9 |
| hydroxymethyl | CN(CCO)C(=O)CC(=O)O | CN(CCO)C(=O)[CH]C(=O)O + [H] | 93.2 |
| methylthio | CSCN(C)C(=O)CC(=O)O | CSCN(C)C(=O)[CH]C(=O)O + [H] | 93.0 |
| methoxycarbonyl | COC(=O)CN(C)C(=O)CC(=O)O | COC(=O)CN(C)C(=O)[CH]C(=O)O + [H] | 93.5 |

| substituent | molecule | product | bond dissociation enthalpy (kcal/mol) |
| --- | --- | --- | --- |
| ethyl | CCC(Br)CC=O | CC[CH]CC=O + [Br] | 70.9 |
| methyl | CC(Br)CC=O | C[CH]CC=O + [Br] | 70.4 |
| H | O=CCCBr | [CH2]CC=O + [Br] | 70.1 |
| 2-thienyl | O=CCC(Br)c1cccs1 | O=CC[CH]c1cccs1 + [Br] | 54.0 |
| methylthio | CSC(Br)CC=O | CS[CH]CC=O + [Br] | 62.5 |
| difluoromethyl | O=CCC(Br)C(F)F | O=CC[CH]C(F)F + [Br] | 68.6 |
| trifluoromethoxy | O=CCC(Br)OC(F)(F)F | O=CC[CH]OC(F)(F)F + [Br] | 67.2 |

### Deprotonation enthalpy

| substituent | molecule | product | deprotonation enthalpy (kcal/mol) |
| --- | --- | --- | --- |
| methoxycarbonyl | COC(=O)CNC(=O)c1cccc(C(=O)O)c1 | COC(=O)[CH-]NC(=O)c1cccc(C(=O)O)c1 | 353.3 |
| cyano | N#CCNC(=O)c1cccc(C(=O)O)c1 | N#C[CH-]NC(=O)c1cccc(C(=O)O)c1 | 356.0 |
| methylsulfonyl | CS(=O)(=O)CNC(=O)c1cccc(C(=O)O)c1 | CS(=O)(=O)[CH-]NC(=O)c1cccc(C(=O)O)c1 | 355.8 |
| carbamoyl | NC(=O)CNC(=O)c1cccc(C(=O)O)c1 | NC(=O)[CH-]NC(=O)c1cccc(C(=O)O)c1 | 357.0 |
| acetyl | CC(=O)CNC(=O)c1cccc(C(=O)O)c1 | CC(=O)[CH-]NC(=O)c1cccc(C(=O)O)c1 | 346.6 |
| carboxy | O=C(O)CNC(=O)c1cccc(C(=O)O)c1 | O=C(O)[CH-]NC(=O)c1cccc(C(=O)O)c1 | 349.1 |
| nitro | O=C(O)c1cccc(C(=O)NC[N+](=O)[O-])c1 | O=C(O)c1cccc(C(=O)N[CH-][N+](=O)[O-])c1 | 339.5 |
| formyl | O=CCNC(=O)c1cccc(C(=O)O)c1 | O=C[CH-]NC(=O)c1cccc(C(=O)O)c1 | 344.1 |